## Acidities of CC(=O)C1(C=Nc2ccncn2)CCCC(F)O1 (computed, gas phase, 298.15 K, ±3 kJ/mol)

ion formed: atom; deprotonation enthalpy (kJ/mol)
- [CH2-]C(=O)C1(C=Nc2ccncn2)CCCC(F)O1: C; 1476